Electron affinities of radicals (computed, isolated molecules, 298.15 K, from a machine-learned potential, ±2 kJ/mol)

radical: anion, electron affinity (kJ/mol)
- [CH2]S(=O)(=O)c1ccc(F)cn1: [CH2-]S(=O)(=O)c1ccc(F)cn1, 241.2